Geometry and vibrations (calculated, isolated molecules, Å, at the energy minimum):

CN(C)COC(=O)/C=C/[N+](=O)[O-], C6H10N2O4

Frequencies (harmonic, cm-1): 27, 47, 57, 68, 128, 149, 157, 227, 231, 240, 240, 292, 346, 408, 451, 527, 584, 647, 684, 781, 790, 846, 892, 904, 983, 986, 1010, 1041, 1079, 1121, 1126, 1182, 1199, 1237, 1272, 1328, 1366, 1368, 1388, 1420, 1448, 1472, 1490, 1503, 1508, 1515, 1532, 1594, 1707, 1773, 2996, 2998, 3087, 3089, 3089, 3129, 3132, 3153, 3232, 3261
Zero-point energy: 108.0 kcal/mol
Entropy at 298.15 K (vibrations below 60 cm^-1 counted as 60): 477.5 J/(mol K)
Rotational constants (GHz): 2.435, 0.329, 0.308

22
CN(C)COC(=O)/C=C/[N+](=O)[O-]
N 1.210 3.111 -3.168
H -0.539 -2.640 -0.234
C 0.658 1.529 -1.425
C 0.837 1.019 -0.039
H -2.320 -0.550 2.278
C 0.164 -0.609 1.542
O 0.427 2.566 -3.931
H 1.203 -0.901 1.675
H 2.066 3.130 -1.216
H 0.706 -3.076 0.953
H -0.034 1.038 -2.091
C -2.106 -1.371 1.597
C -0.348 -2.837 0.827
O 1.593 1.499 0.770
H -2.413 -1.080 0.586
C 1.358 2.585 -1.817
O 0.053 -0.032 0.183
N -0.695 -1.710 1.676
O 1.904 4.083 -3.436
H -0.097 0.181 2.240
H -2.695 -2.234 1.902
H -0.935 -3.702 1.128

CN(C)COC(=O)/C=C\[N+](=O)[O-], C6H10N2O4

Frequencies (harmonic, cm-1): 20, 36, 77, 80, 84, 158, 177, 230, 236, 249, 273, 292, 401, 448, 460, 517, 551, 625, 631, 742, 822, 823, 848, 899, 937, 967, 998, 1039, 1078, 1123, 1129, 1192, 1201, 1232, 1306, 1363, 1367, 1382, 1424, 1429, 1450, 1473, 1492, 1506, 1510, 1517, 1534, 1605, 1687, 1777, 3003, 3005, 3088, 3090, 3091, 3127, 3130, 3155, 3216, 3237
Zero-point energy: 108.0 kcal/mol
Entropy at 298.15 K (vibrations below 60 cm^-1 counted as 60): 470.7 J/(mol K)
Rotational constants (GHz): 1.151, 0.813, 0.573

22
CN(C)COC(=O)/C=C\[N+](=O)[O-]
H 1.897 3.149 1.127
C 0.298 2.005 0.207
C -1.321 0.535 -0.737
N -1.553 -0.836 -0.908
O -0.055 0.744 0.006
H 0.417 -1.568 -1.263
H 3.290 1.292 1.898
H -1.209 1.042 -1.692
H -0.911 -2.500 -1.979
H -0.880 -1.620 0.956
O 2.502 -0.805 0.179
H -2.126 -2.557 0.111
C -0.563 -1.496 -1.746
C 1.584 2.134 0.940
H -2.559 -1.042 0.909
C 2.361 1.147 1.370
N 2.060 -0.274 1.184
O -0.332 2.971 -0.153
C -1.782 -1.550 0.339
H -2.108 1.001 -0.149
H -0.455 -0.944 -2.679
O 1.444 -0.827 2.078

CN(C)COC(=O)/C=C\c1ccc([N+](=O)[O-])cc1, C12H14N2O4

Frequencies (harmonic, cm-1): 24, 28, 38, 51, 60, 76, 94, 132, 160, 203, 222, 239, 251, 261, 286, 313, 360, 401, 418, 447, 466, 467, 529, 545, 584, 614, 639, 653, 710, 763, 769, 798, 841, 853, 855, 870, 888, 919, 970, 986, 995, 1000, 1035, 1040, 1077, 1117, 1121, 1125, 1133, 1171, 1193, 1199, 1234, 1238, 1301, 1325, 1341, 1361, 1362, 1385, 1404, 1426, 1443, 1446, 1471, 1488, 1501, 1508, 1512, 1530, 1533, 1582, 1644, 1649, 1679, 1769, 2987, 2993, 3079, 3084, 3086, 3126, 3129, 3146, 3157, 3189, 3192, 3201, 3233, 3235
Zero-point energy: 158.6 kcal/mol
Entropy at 298.15 K (vibrations below 60 cm^-1 counted as 60): 563.2 J/(mol K)
Rotational constants (GHz): 0.614, 0.282, 0.229

32
CN(C)COC(=O)/C=C\c1ccc([N+](=O)[O-])cc1
C -0.070 1.205 -1.838
H 1.367 -2.924 0.790
H 0.076 -3.615 -1.224
H 0.073 1.234 -2.917
O -3.329 -2.084 -2.223
O -1.776 -3.509 -2.723
C 2.075 2.252 -1.510
H 2.570 3.112 -1.063
H 0.268 0.231 -1.466
H -1.701 -0.102 1.774
C 0.347 2.515 0.125
C -0.066 -1.445 1.400
O 0.772 1.348 0.916
C -1.304 -0.861 1.113
C 0.574 1.451 2.231
N 0.650 2.314 -1.234
C 0.418 -2.456 0.566
H 1.465 0.406 3.908
H 0.869 3.383 0.518
O 0.149 2.440 2.780
C 0.707 -1.036 2.586
H 2.230 2.287 -2.587
C 0.964 0.220 2.969
C -2.033 -1.254 0.002
H -2.991 -0.817 -0.233
C -0.291 -2.850 -0.559
N -2.262 -2.642 -2.012
H -0.726 2.627 0.272
C -1.506 -2.236 -0.822
H 1.076 -1.840 3.212
H 2.540 1.338 -1.121
H -1.135 1.305 -1.630

COC(=O)/C=C/C#N, C5H5NO2

Frequencies (harmonic, cm-1): 77, 110, 128, 153, 216, 242, 324, 412, 449, 531, 727, 740, 886, 935, 993, 1013, 1050, 1186, 1209, 1231, 1301, 1347, 1480, 1497, 1507, 1684, 1787, 2279, 3070, 3154, 3189, 3197, 3222
Zero-point energy: 59.1 kcal/mol
Entropy at 298.15 K (vibrations below 60 cm^-1 counted as 60): 376.1 J/(mol K)
Rotational constants (GHz): 9.115, 0.852, 0.783

13
COC(=O)/C=C/C#N
C -0.378 0.191 0.123
H -2.893 0.598 -0.487
N 4.476 -0.174 -0.399
C 3.380 0.119 -0.166
C 2.035 0.497 0.128
H -2.779 -0.228 1.077
C -2.643 -0.338 0.004
O -1.286 -0.700 -0.286
O -0.640 1.223 0.688
H -3.248 -1.151 -0.380
C 0.993 -0.265 -0.215
H 1.107 -1.206 -0.731
H 1.874 1.435 0.643

COC(=O)/C=C\C#N, C5H5NO2

Frequencies (harmonic, cm-1): 31, 117, 141, 158, 222, 274, 331, 430, 459, 604, 719, 765, 840, 867, 942, 1002, 1077, 1187, 1214, 1226, 1335, 1419, 1482, 1498, 1507, 1662, 1782, 2277, 3070, 3154, 3190, 3192, 3222
Zero-point energy: 59.2 kcal/mol
Entropy at 298.15 K (vibrations below 60 cm^-1 counted as 60): 374.6 J/(mol K)
Rotational constants (GHz): 3.481, 1.618, 1.112

13
COC(=O)/C=C\C#N
C 0.470 2.035 0.184
H -0.118 -2.502 -0.989
C -0.819 -0.025 -0.520
C -0.125 -2.176 0.047
C 1.533 1.395 0.895
H 0.532 3.114 0.162
O 0.088 -0.761 0.119
H -1.079 -2.433 0.499
H 0.697 -2.617 0.599
C -0.554 1.431 -0.431
H -1.292 2.035 -0.936
N 2.434 0.976 1.489
O -1.767 -0.471 -1.118

COC(=O)/C=C\C(=O)OC, C6H8O4

Frequencies (harmonic, cm-1): 26, 75, 90, 133, 151, 159, 183, 238, 257, 328, 352, 462, 502, 610, 681, 727, 823, 828, 882, 966, 991, 1040, 1051, 1181, 1185, 1186, 1218, 1222, 1258, 1302, 1427, 1476, 1482, 1496, 1496, 1507, 1508, 1691, 1783, 1798, 3068, 3068, 3150, 3153, 3184, 3184, 3191, 3217
Zero-point energy: 87.2 kcal/mol
Entropy at 298.15 K (vibrations below 60 cm^-1 counted as 60): 430.2 J/(mol K)
Rotational constants (GHz): 2.700, 0.777, 0.682

18
COC(=O)/C=C\C(=O)OC
C -1.336 -1.183 -0.550
C 1.164 -1.127 -0.613
O -1.990 -1.792 0.255
H -2.886 0.719 0.345
H -3.181 1.321 -1.311
O -1.735 -0.076 -1.178
H 2.255 1.201 2.432
H 2.105 -1.526 -0.960
O 2.486 0.402 0.531
O 0.270 0.488 0.904
C -2.982 0.447 -0.703
H 3.688 1.703 1.490
C 1.220 -0.004 0.348
C 2.627 1.489 1.452
H -3.770 -0.292 -0.815
H -0.007 -2.482 -1.704
H 2.070 2.353 1.101
C 0.004 -1.641 -1.024